Calculated electron affinities of radicals (gas phase, 298.15 K, ±0.02 eV):

| radical | anion | electron affinity (eV) |
| --- | --- | --- |
| C=C[C](O)C(C)=O | C=C[C-](O)C(C)=O | 1.590 |
| C=CC([O])C(C)=O | C=CC([O-])C(C)=O | 2.525 |
| [CH2]C(=O)C(O)C=C | C=CC(O)C([CH2-])=O | 2.359 |
| CC(CC[O])CCCN | CC(CC[O-])CCCN | 2.324 |
| CC(C)(C)CC[CH]C#N | CC(C)(C)CC[CH-]C#N | 1.415 |
| CC(C)(C)COCC[NH] | CC(C)(C)COCC[NH-] | 0.922 |